## Conformers of C[Si](C)(C)[C@H](O)Cc1noc(F)n1 (computed, isolated molecules, atoms numbered as in the SMILES, hydrogens last, ±0.1 kcal/mol)

| conformer | shape | energy above the lowest (kcal/mol) |
| --- | --- | --- |
| 1 | C1-Si2-C5-O6 -174°; Si2-C5-O6-H24 -178°; Si2-C5-C7-C8 -170°; C5-C7-C8-N9 132°; hydrogen bond O6-H···N13 2.13 Å | 0.00 |
| 2 | C1-Si2-C5-O6 180°; Si2-C5-O6-H24 168°; Si2-C5-C7-C8 -179°; C5-C7-C8-N9 -2°; hydrogen bond O6-H···N9 2.21 Å | 0.29 |
| 3 | C1-Si2-C5-O6 179°; Si2-C5-O6-H24 -80°; Si2-C5-C7-C8 59°; C5-C7-C8-N9 -122°; hydrogen bond O6-H···N13 2.16 Å | 0.41 |
| 4 | C1-Si2-C5-O6 175°; Si2-C5-O6-H24 -76°; Si2-C5-C7-C8 58°; C5-C7-C8-N9 61°; hydrogen bond O6-H···N9 2.22 Å | 1.66 |
| 5 | C1-Si2-C5-O6 -171°; Si2-C5-O6-H24 170°; Si2-C5-C7-C8 -65°; C5-C7-C8-N9 120° | 1.73 |